# Computed heats of reaction (gas phase, 298.15 K, ±0.02 eV)

reaction: heat of reaction (eV), ΔG (eV)
CC(C#N)CC(=O)O + methylamine (CN) = CNC(=O)CC(C)C#N + water (O): -0.298, -0.274
CC(C#N)CC(=O)O = CC(C)C#N + carbon dioxide (O=C=O): -0.332, -0.787
CC(C#N)CCl + water (O) = CC(CCl)C(N)=O: -0.815, -0.326
CC(C#N)CCl + water (O) = CC(C#N)CO + hydrogen chloride (Cl): 0.182, 0.205
CC(C#N)C[N+](=O)[O-] + water (O) = CC(C[N+](=O)[O-])C(N)=O: -0.887, -0.386
CC(C#N)C[N+](=O)[O-] + 3 hydrogen ([H][H]) = CC(C#N)CN + 2 water (O): -4.615, -4.464
CC(C#N)N(C)C + methane (C) = hydrogen cyanide (C#N) + CC(C)N(C)C: 0.448, 0.438
CC(C#N)N(C)C + methane (C) = ethane (CC) + CN(C)CC#N: 0.198, 0.158
CC(C#N)P(C)C + methane (C) = hydrogen cyanide (C#N) + CC(C)P(C)C: 0.502, 0.481
CC(C#N)P(C)C + methane (C) = acetonitrile (CC#N) + CCP(C)C: 0.185, 0.118
CC(C#N)S(C)(=O)=O + methane (C) = acetonitrile (CC#N) + CCS(C)(=O)=O: -0.104, -0.163
CC(C#N)S(C)(=O)=O + water (O) = CC(C(N)=O)S(C)(=O)=O: -0.995, -0.485
CC(C#N)[N+](=O)[O-] + 3 hydrogen ([H][H]) = CC(N)C#N + 2 water (O): -4.818, -4.665
CC(C#N)[N+](=O)[O-] + water (O) = CC(C(N)=O)[N+](=O)[O-]: -1.042, -0.545
CC(C#N)[Si](C)(C)C + water (O) = CC(C(N)=O)[Si](C)(C)C: -0.704, -0.221
CC(C#N)[Si](C)(C)C + methane (C) = hydrogen cyanide (C#N) + CC(C)[Si](C)(C)C: 0.598, 0.583
CC(C#N)c1cccs1 + nitric acid (O[N+](=O)[O-]) = CC(C#N)c1ccc([N+](=O)[O-])s1 + water (O): -1.141, -1.080
CC(C#N)c1cccs1 + chlorine (ClCl) = N#CC(CCl)c1cccs1 + hydrogen chloride (Cl): -1.158, -1.137
CC(C)(C)CC(F)C#N + chlorine (ClCl) = CC(C)(CCl)CC(F)C#N + hydrogen chloride (Cl): -1.255, -1.221
CC(C)(C)CC(F)C#N + chlorine (ClCl) = CC(C)(C)C(Cl)C(F)C#N + hydrogen chloride (Cl): -1.133, -1.092
CC(C)C#N + water (O) = CC(C)C(N)=O: -0.721, -0.256
CC(C)C#N + chlorine (ClCl) = CC(C#N)CCl + hydrogen chloride (Cl): -1.157, -1.139
CC(C)C(C#N)CC=O + chlorine (ClCl) = CC(C)C(Cl)(C#N)CC=O + hydrogen chloride (Cl): -1.048, -1.020
CC(C)C(C#N)CC=O + hydroxylamine (NO) = CC(C)C(C#N)CC=NO + water (O): -0.559, -0.496